Effects of one substituent, calculated (gas phase, 298.15 K, from a machine-learned potential, ±2 kJ/mol)

Bond dissociation enthalpy

substituent,molecule,product,bond dissociation enthalpy (kJ/mol)
isopropyl,CC(C)c1ncccc1C(=O)O,CC(C)c1n[c]ccc1C(=O)O + [H],446.2
formyl,O=Cc1ncccc1C(=O)O,O=Cc1n[c]ccc1C(=O)O + [H],453.9
acetoxy,CC(=O)Oc1ncccc1C(=O)O,CC(=O)Oc1n[c]ccc1C(=O)O + [H],453.0
mercapto,O=C(O)c1cccnc1S,O=C(O)c1cc[c]nc1S + [H],450.1
methylsulfonyl,CS(=O)(=O)c1ncccc1C(=O)O,CS(=O)(=O)c1n[c]ccc1C(=O)O + [H],457.2
hydroxy,O=C(O)c1cccnc1O,O=C(O)c1cc[c]nc1O + [H],448.0
hydroxymethyl,O=C(O)c1cccnc1CO,O=C(O)c1cc[c]nc1CO + [H],452.9
cyclopropyl,O=C(O)c1cccnc1C1CC1,O=C(O)c1cc[c]nc1C1CC1 + [H],446.1

Deprotonation enthalpy

substituent,molecule,product,deprotonation enthalpy (kJ/mol)
4-aminophenyl,C=CCCC(CO)c1ccc(N)cc1,C=CCCC(C[O-])c1ccc(N)cc1,1549.5
vinyl,C=CCCC(C=C)CO,C=CCCC(C=C)C[O-],1556.0
H,C=CCCCCO,C=CCCCC[O-],1568.2
methylsulfonyl,C=CCCC(CO)S(C)(=O)=O,C=CCCC(C[O-])S(C)(=O)=O,1488.6
methyl,C=CCCC(C)CO,C=CCCC(C)C[O-],1560.7
ethyl,C=CCCC(CC)CO,C=CCCC(CC)C[O-],1557.1

Loss of hydrogen from the alcohol

substituent,molecule,product,reaction enthalpy (kJ/mol)
methoxy,COCC(O)CN,COCC(=O)CN + [H][H],73.3
tert-butyl,CC(C)(C)CC(O)CN,CC(C)(C)CC(=O)CN + [H][H],62.7
cyclopropyl,NCC(O)CC1CC1,NCC(=O)CC1CC1 + [H][H],69.2
amino,NCC(O)CN,NCC(=O)CN + [H][H],69.2
propargyl,C#CCCC(O)CN,C#CCCC(=O)CN + [H][H],67.5
ethynyl,C#CCC(O)CN,C#CCC(=O)CN + [H][H],75.4
mercapto,NCC(O)CS,NCC(=O)CS + [H][H],70.1
dimethylamino,CN(C)CC(O)CN,CN(C)CC(=O)CN + [H][H],73.4